## Reaction enthalpies from bond strengths (calculated, gas phase, 298.15 K, bond dissociation enthalpies in kcal/mol, from a machine-learned potential, ±0.5 kcal/mol)

CCC(C)(C)CCN + hydrogen, [H][H] -> ammonia, N + CCC(C)(C)CC: ΔH -19.4 kcal/mol
  broken: N-C in CCC(C)(C)CCN 84.5, H-H in hydrogen, [H][H] 104.1
  formed: N-H in ammonia, N 107.2, C-H in CCC(C)(C)CC 100.8